Electron affinities of radicals (computed, isolated molecules, 298.15 K, from a machine-learned potential, ±2 kJ/mol):

{"radical": "O=C1NC(CO)[C]1F", "anion": "O=C1NC(CO)[C-]1F", "electron_affinity_kj_per_mol": 194.9}
{"radical": "O=C1NC(F)[C]1C1CCC1", "anion": "O=C1NC(F)[C-]1C1CCC1", "electron_affinity_kj_per_mol": 199.4}
{"radical": "[O]CC1NC(=O)C1F", "anion": "O=C1NC(C[O-])C1F", "electron_affinity_kj_per_mol": 259.4}
{"radical": "O=C1NC(F)[C]1C(F)(F)F", "anion": "O=C1NC(F)[C-]1C(F)(F)F", "electron_affinity_kj_per_mol": 299.6}
{"radical": "O=C1[N]C(F)C1C1CCC1", "anion": "O=C1[N-]C(F)C1C1CCC1", "electron_affinity_kj_per_mol": 318.3}
{"radical": "O=C1[N]C(CO)C1F", "anion": "O=C1[N-]C(CO)C1F", "electron_affinity_kj_per_mol": 333.1}
{"radical": "O=C1[N]C(F)C1C(F)(F)F", "anion": "O=C1[N-]C(F)C1C(F)(F)F", "electron_affinity_kj_per_mol": 377.3}